**Geometry and vibrations of NC(=O)CC(=O)c1ccc(N)cc1, C9H10N2O2 (calculated, isolated molecules, Å, at the energy minimum)**

23
NC(=O)CC(=O)c1ccc(N)cc1
N 1.0084 2.5701 2.5486
C 0.4068 1.3641 2.7041
O -0.6929 1.2183 3.1999
C 1.2435 0.1928 2.2070
C 1.5038 0.3424 0.7181
O 2.4830 0.9693 0.3466
C 0.5317 -0.2250 -0.2348
C -0.7171 -0.7058 0.1692
C -1.6208 -1.1909 -0.7612
C -1.2919 -1.2194 -2.1195
N -2.1659 -1.7628 -3.0442
C -0.0391 -0.7387 -2.5265
C 0.8514 -0.2417 -1.5970
H 1.8320 2.6438 1.9770
H 0.4627 3.3924 2.7300
H 0.7189 -0.7221 2.4576
H 2.2137 0.2113 2.7000
H -1.0069 -0.6724 1.2106
H -2.5885 -1.5515 -0.4382
H -2.0369 -1.4664 -3.9956
H -3.1321 -1.7911 -2.7694
H 0.2233 -0.7600 -3.5762
H 1.8128 0.1433 -1.9059

Frequencies (harmonic, cm-1): 31, 51, 55, 102, 160, 193, 275, 327, 343, 379, 394, 414, 418, 465, 491, 524, 541, 559, 596, 645, 662, 684, 739, 804, 833, 841, 855, 910, 960, 978, 993, 1026, 1046, 1088, 1118, 1148, 1173, 1203, 1269, 1316, 1325, 1342, 1367, 1378, 1471, 1487, 1560, 1623, 1634, 1650, 1670, 1713, 1771, 3091, 3169, 3176, 3178, 3198, 3207, 3582, 3584, 3693, 3721
Zero-point energy: 479.7 kJ/mol
Entropy at 298.15 K (vibrations below 60 cm^-1 counted as 60): 456.0 J/(mol K)
Rotational constants (GHz): 1.701, 0.447, 0.379